## Conformers (calculated, isolated molecules, atoms numbered as in the SMILES, hydrogens last, ±0.1 kcal/mol)

### O=C(Oc1cnns1)c1cscc1/N=N/[C@@H]1CCC[C@@H]1NO

conformer: shape, relative energy (kcal/mol)
1: O1-C2-O3-C4 2°; C2-O3-C4-C5 178°; O1-C2-C9-C10 13°; C12-C13-N14-N15 38°; N14-N15-C16-C17 -103°, 0.00
2: O1-C2-O3-C4 0°; C2-O3-C4-C5 -179°; O1-C2-C9-C10 138°; C12-C13-N14-N15 147°; N14-N15-C16-C17 -109°, 0.05
3: O1-C2-O3-C4 1°; C2-O3-C4-C5 179°; O1-C2-C9-C10 -161°; C12-C13-N14-N15 39°; N14-N15-C16-C17 -105°, 0.26
4: O1-C2-O3-C4 -1°; C2-O3-C4-C5 180°; O1-C2-C9-C10 160°; C12-C13-N14-N15 -34°; N14-N15-C16-C17 -107°, 1.55
5: O1-C2-O3-C4 1°; C2-O3-C4-C5 0°; O1-C2-C9-C10 -166°; C12-C13-N14-N15 43°; N14-N15-C16-C17 -151°, 2.32

### C=CCC(=O)COC(C)=O

1: C1-C2-C3-C4 120°; C2-C3-C4-O5 99°; C3-C4-C6-O7 173°; C4-C6-O7-C8 -71°; C6-O7-C8-C9 174°, 0.00
2: C1-C2-C3-C4 -7°; C2-C3-C4-O5 99°; C3-C4-C6-O7 180°; C4-C6-O7-C8 -74°; C6-O7-C8-C9 173°, 0.03
3: C1-C2-C3-C4 117°; C2-C3-C4-O5 109°; C3-C4-C6-O7 -177°; C4-C6-O7-C8 73°; C6-O7-C8-C9 -172°, 0.11
4: C1-C2-C3-C4 128°; C2-C3-C4-O5 -4°; C3-C4-C6-O7 174°; C4-C6-O7-C8 -73°; C6-O7-C8-C9 173°, 0.29
5: C1-C2-C3-C4 -120°; C2-C3-C4-O5 93°; C3-C4-C6-O7 168°; C4-C6-O7-C8 -71°; C6-O7-C8-C9 173°, 0.80

### Cc1ccc(/C(O)=C/C(=O)Cc2ccco2)cc1

1: C4-C5-C6-O7 167°; C5-C6-O7-H24 179°; C6-C8-C9-O10 0°; C8-C9-C11-C12 29°; C9-C11-C12-C13 -110°; hydrogen bond O7-H···O10 1.62 Å, 0.00
2: C4-C5-C6-O7 4°; C5-C6-O7-H24 -180°; C6-C8-C9-O10 0°; C8-C9-C11-C12 16°; C9-C11-C12-C13 -103°; hydrogen bond O7-H···O10 1.61 Å, 0.03
3: C4-C5-C6-O7 -179°; C5-C6-O7-H24 180°; C6-C8-C9-O10 0°; C8-C9-C11-C12 42°; C9-C11-C12-C13 90°; hydrogen bond O7-H···O10 1.62 Å, 0.29
4: C4-C5-C6-O7 170°; C5-C6-O7-H24 179°; C6-C8-C9-O10 0°; C8-C9-C11-C12 57°; C9-C11-C12-C13 89°; hydrogen bond O7-H···O10 1.63 Å, 0.33
5: C4-C5-C6-O7 12°; C5-C6-O7-H24 -179°; C6-C8-C9-O10 0°; C8-C9-C11-C12 61°; C9-C11-C12-C13 95°; hydrogen bond O7-H···O10 1.63 Å, 0.44